**Geometry, computed (isolated molecules, Å, at the energy minimum)**

C=Cc1snnc1O/C=C\CC(=O)[C@]12OCCCC[C@@H]1CCCS2, C17H22N2O3S2

46
C17H22N2O3S2
C -0.2919 -4.9439 -1.3167
C -0.9702 -3.9079 -0.8105
C -1.4463 -3.8160 0.5572
S -1.1856 -4.9023 1.8336
N -2.0369 -3.9785 2.9452
N -2.5068 -2.9015 2.4052
C -2.1947 -2.7866 1.0925
O -2.5992 -1.7463 0.3426
C -3.1121 -0.6331 0.9809
C -2.9590 0.5460 0.3914
C -2.2198 0.7086 -0.9086
C -0.7629 0.2695 -0.8708
O -0.3499 -0.5823 -1.6287
C 0.1693 0.9369 0.1507
O -0.5517 2.0424 0.6354
C 0.1475 3.1145 1.2641
C 0.4977 4.1917 0.2504
C 1.6040 3.8297 -0.7362
C 1.4385 2.4672 -1.4077
C 1.5515 1.3183 -0.3937
C 2.3940 0.1465 -0.9032
C 2.6698 -0.8918 0.1791
C 1.3993 -1.4921 0.7552
S 0.3316 -0.2609 1.5459
H -0.0549 -5.8180 -0.7239
H 0.0399 -4.9338 -2.3435
H -1.1882 -3.0428 -1.4255
H -3.6063 -0.8095 1.9225
H -3.3766 1.4121 0.8799
H -2.2382 1.7568 -1.2042
H -2.6791 0.1132 -1.6968
H 1.0173 2.7483 1.8122
H -0.5541 3.5136 1.9951
H 0.7802 5.0967 0.7935
H -0.4202 4.4237 -0.2952
H 1.6622 4.6108 -1.4964
H 2.5662 3.8326 -0.2155
H 2.2189 2.3493 -2.1614
H 0.4852 2.4189 -1.9415
H 2.0961 1.6992 0.4754
H 1.9178 -0.3195 -1.7630
H 3.3457 0.5637 -1.2407
H 3.2791 -1.6969 -0.2380
H 3.2444 -0.4325 0.9874
H 1.6205 -2.2104 1.5451
H 0.8279 -2.0035 -0.0187

Rotational constants (GHz): 0.412, 0.148, 0.134

CC(=O)Oc1ccnc([SiH3])n1, C6H8N2O2Si

19
C6H8N2O2Si
C 1.0261 3.6387 -0.2934
C 1.2759 2.1656 -0.2300
O 2.3385 1.6248 -0.1277
O 0.0816 1.4968 -0.2981
C 0.0675 0.1218 -0.2969
C 0.9189 -0.6400 -1.0854
C 0.7185 -2.0082 -1.0244
N -0.2263 -2.5718 -0.2665
C -0.9912 -1.7373 0.4484
Si -2.3100 -2.5397 1.5332
N -0.8770 -0.3971 0.4616
H 1.9579 4.1686 -0.1368
H 0.2925 3.9193 0.4583
H 0.6122 3.8893 -1.2682
H 1.6897 -0.2000 -1.6948
H 1.3379 -2.6799 -1.6039
H -1.6382 -3.3035 2.5999
H -3.1143 -3.4563 0.7071
H -3.1603 -1.4909 2.1175

Rotational constants (GHz): 2.267, 0.508, 0.435

CC(=O)OCC(=O)OC[S@](C)=O, C6H10O5S

22
C6H10O5S
C 1.9885 1.9701 -0.7185
C 1.5601 0.5616 -0.9505
O 0.7271 0.1978 -1.7415
O 2.1793 -0.3038 -0.1121
C 1.6157 -1.6049 -0.1259
C 0.2117 -1.6391 0.4432
O -0.5521 -2.5502 0.2826
O -0.0336 -0.5422 1.1824
C -1.3233 -0.4170 1.7528
S -2.2760 0.8979 0.9350
C -2.3945 0.1242 -0.6768
O -1.3709 2.0633 0.7994
H 1.9166 2.5281 -1.6459
H 1.2815 2.3928 -0.0023
H 2.9908 2.0176 -0.3056
H 2.2575 -2.2186 0.5010
H 1.5748 -2.0170 -1.1303
H -1.8812 -1.3507 1.7025
H -1.1880 -0.0871 2.7795
H -1.4012 0.0321 -1.1100
H -3.0027 0.7899 -1.2838
H -2.8803 -0.8448 -0.5755

Rotational constants (GHz): 1.091, 0.711, 0.538

Oc1ccccc1C1CC1, C9H10O

20
C9H10O
O 1.5634 1.2324 1.2373
C 0.8998 0.0587 1.0440
C 1.3811 -1.0706 1.6965
C 0.7293 -2.2854 1.5352
C -0.3953 -2.3783 0.7212
C -0.8636 -1.2429 0.0714
C -0.2291 -0.0109 0.2205
C -0.7272 1.2240 -0.4456
C -1.1681 1.1842 -1.8769
C 0.1143 1.8813 -1.5234
H 1.1775 1.8888 0.6486
H 2.2581 -0.9789 2.3207
H 1.1034 -3.1615 2.0458
H -0.9018 -3.3240 0.5946
H -1.7378 -1.3023 -0.5634
H -1.2741 1.9078 0.1933
H -1.0898 0.2375 -2.3892
H -2.0106 1.7940 -2.1629
H 0.1350 2.9597 -1.5731
H 1.0354 1.3864 -1.7945

Rotational constants (GHz): 2.433, 1.139, 0.815